Computed torsional energies (isolated molecules, the rest relaxed at each angle, atoms numbered as in the SMILES, hydrogens last, ±0.4 kJ/mol)

N#Cc1ccc([C@@H]2CSCS2)cc1:

| C5-C6-C7-C8 angle (degrees) | energy (kJ/mol) |
| --- | --- |
| -165 | 6 |
| -150 | 5 |
| -135 | 2 |
| -120 | 1 |
| -105 | 0 |
| -90 | 1 |
| -75 | 4 |
| -60 | 8 |
| -45 | 10 |
| -30 | 8 |
| -15 | 7 |
| 0 | 6 |
| 15 | 6 |
| 30 | 5 |
| 45 | 3 |
| 60 | 1 |
| 75 | 0 |
| 90 | 2 |
| 105 | 4 |
| 120 | 8 |
| 135 | 10 |
| 150 | 9 |
| 165 | 7 |
| 180 | 6 |

N#Cc1ccc(C/C=C/Cl)cc1:

| C6-C7-C8-C9 angle (degrees) | energy (kJ/mol) |
| --- | --- |
| -165 | 9 |
| -150 | 5 |
| -135 | 1 |
| -120 | 0 |
| -105 | 1 |
| -90 | 6 |
| -75 | 10 |
| -60 | 11 |
| -45 | 8 |
| -30 | 4 |
| -15 | 1 |
| 0 | 0 |
| 15 | 1 |
| 30 | 4 |
| 45 | 8 |
| 60 | 11 |
| 75 | 10 |
| 90 | 6 |
| 105 | 1 |
| 120 | 0 |
| 135 | 1 |
| 150 | 5 |
| 165 | 9 |
| 180 | 11 |

C/N=C/Cc1ccco1:

| N2-C3-C4-C5 angle (degrees) | energy (kJ/mol) |
| --- | --- |
| -165 | 4 |
| -150 | 2 |
| -135 | 0 |
| -120 | 0 |
| -105 | 1 |
| -90 | 4 |
| -75 | 7 |
| -60 | 9 |
| -45 | 9 |
| -30 | 7 |
| -15 | 6 |
| 0 | 6 |
| 15 | 6 |
| 30 | 7 |
| 45 | 9 |
| 60 | 9 |
| 75 | 7 |
| 90 | 4 |
| 105 | 1 |
| 120 | 0 |
| 135 | 0 |
| 150 | 2 |
| 165 | 4 |
| 180 | 5 |